Bonds broken and formed (calculated, isolated molecules, 298.15 K, bond dissociation enthalpies in kJ/mol, ±2 kJ/mol)

CC(C)C(C)CCCN + chlorine (ClCl) → CC(C)C(C)C(Cl)CCN + hydrogen chloride (Cl)
Broken: C-H in CC(C)C(C)CCCN 410, Cl-Cl in chlorine (ClCl) 242
Formed: C-Cl in CC(C)C(C)C(Cl)CCN 354, H-Cl in hydrogen chloride (Cl) 431
ΔH = 652 - 785 = -133 kJ/mol